**Enthalpies of isomers of C5H10BrCl, computed (gas phase, 298.15 K, machine-learned potential, ±0.3 kcal/mol)**

{"isomer": "C[C@H](Br)CCCCl", "relative_enthalpy_kcal_per_mol": 0.0}
{"isomer": "CC[C@H](Br)CCCl", "relative_enthalpy_kcal_per_mol": 0.2}
{"isomer": "CC(C)[C@H](Br)CCl", "relative_enthalpy_kcal_per_mol": 0.3}
{"isomer": "CCC[C@H](Br)CCl", "relative_enthalpy_kcal_per_mol": 1.5}
{"isomer": "ClCCCCCBr", "relative_enthalpy_kcal_per_mol": 3.6}
{"isomer": "CCCC[C@H](Cl)Br", "relative_enthalpy_kcal_per_mol": 5.4}